Conformers, computed (isolated molecules, atoms numbered as in the SMILES, hydrogens last, machine-learned potential, ±0.4 kJ/mol)

C[C@@H](Oc1nc([C@@H](C)c2nnco2)ns1)O[C@H](C)/C=N/O

| conformer | shape | ΔE (kJ/mol) |
| --- | --- | --- |
| 1 | C1-C2-O3-C4 -116°; C2-O3-C4-N5 2°; N5-C6-C7-C8 -175°; C6-C7-C9-N10 120°; C1-C2-O16-C17 155°; hydrogen bond O21-H···N11 1.99 Å | 0.0 |
| 2 | C1-C2-O3-C4 -126°; C2-O3-C4-N5 -173°; N5-C6-C7-C8 -35°; C6-C7-C9-N10 -17°; C1-C2-O16-C17 171°; hydrogen bond O21-H···N10 1.89 Å | 7.0 |
| 3 | C1-C2-O3-C4 -144°; C2-O3-C4-N5 7°; N5-C6-C7-C8 174°; C6-C7-C9-N10 -19°; C1-C2-O16-C17 168° | 18.8 |
| 4 | C1-C2-O3-C4 80°; C2-O3-C4-N5 180°; N5-C6-C7-C8 158°; C6-C7-C9-N10 -5°; C1-C2-O16-C17 159°; hydrogen bond O21-H···N10 1.94 Å | 19.2 |

C[C@@H](/C=N/O)O[C@@H]1[C@@H](N)[C@H](Cl)CC[C@]1(F)S(N)(=O)=O

| conformer | shape | ΔE (kJ/mol) |
| --- | --- | --- |
| 1 | C1-C2-C3-N4 -6°; C3-N4-O5-H25 180°; C1-C2-O6-C7 147°; C2-O6-C7-C8 -102°; C7-C8-N9-H28 82°; O6 on C7 equatorial; N9 on C8 equatorial; Cl11 on C10 equatorial; F15 on C14 equatorial; S16 on C14 axial; hydrogen bond N17-H···O6 2.14 Å | 0.0 |
| 2 | C1-C2-C3-N4 -9°; C3-N4-O5-H25 -180°; C1-C2-O6-C7 81°; C2-O6-C7-C8 -149°; C7-C8-N9-H28 -178°; O6 on C7 equatorial; N9 on C8 equatorial; Cl11 on C10 equatorial; F15 on C14 equatorial; S16 on C14 axial | 7.6 |
| 3 | C1-C2-C3-N4 -134°; C3-N4-O5-H25 -175°; C1-C2-O6-C7 162°; C2-O6-C7-C8 -96°; C7-C8-N9-H28 -174°; O6 on C7 axial; N9 on C8 axial; Cl11 on C10 axial; F15 on C14 axial; S16 on C14 equatorial; hydrogen bond N17-H···O5 2.21 Å | 8.6 |
| 4 | C1-C2-C3-N4 -120°; C3-N4-O5-H25 -180°; C1-C2-O6-C7 168°; C2-O6-C7-C8 -127°; C7-C8-N9-H28 178°; O6 on C7 equatorial; N9 on C8 equatorial; Cl11 on C10 equatorial; F15 on C14 equatorial; S16 on C14 axial | 10.8 |
| 5 | C1-C2-C3-N4 -106°; C3-N4-O5-H25 177°; C1-C2-O6-C7 60°; C2-O6-C7-C8 -161°; C7-C8-N9-H28 -62°; O6 on C7 equatorial; N9 on C8 equatorial; Cl11 on C10 equatorial; F15 on C14 equatorial; S16 on C14 axial | 14.0 |

C[C@@H](/C=N/O)O[C@H]1[C@@H](N)[C@H](Cl)CC[C@@]1(F)S(N)(=O)=O

| conformer | shape | ΔE (kJ/mol) |
| --- | --- | --- |
| 1 | C1-C2-C3-N4 -130°; C3-N4-O5-H25 -179°; C1-C2-O6-C7 100°; C2-O6-C7-C8 96°; C7-C8-N9-H28 -173°; O6 on C7 axial; N9 on C8 equatorial; Cl11 on C10 equatorial; F15 on C14 axial; S16 on C14 equatorial | 0.0 |
| 2 | C1-C2-C3-N4 98°; C3-N4-O5-H25 -176°; C1-C2-O6-C7 153°; C2-O6-C7-C8 141°; C7-C8-N9-H28 53°; O6 on C7 axial; N9 on C8 equatorial; Cl11 on C10 equatorial; F15 on C14 axial; S16 on C14 equatorial; hydrogen bond N9-H···N4 2.19 Å | 3.2 |
| 3 | C1-C2-C3-N4 -2°; C3-N4-O5-H25 179°; C1-C2-O6-C7 112°; C2-O6-C7-C8 90°; C7-C8-N9-H28 -72°; O6 on C7 axial; N9 on C8 equatorial; Cl11 on C10 equatorial; F15 on C14 axial; S16 on C14 equatorial | 9.3 |
| 4 | C1-C2-C3-N4 141°; C3-N4-O5-H25 168°; C1-C2-O6-C7 -27°; C2-O6-C7-C8 140°; C7-C8-N9-H28 83°; O6 on C7 equatorial; N9 on C8 axial; Cl11 on C10 axial; F15 on C14 equatorial; S16 on C14 axial; hydrogen bond N9-H···O19 2.13 Å; hydrogen bond N17-H···N4 1.98 Å; hydrogen bond N17-H···N9 2.20 Å | 19.2 |

C[C@@H](/C=N/O)O[C@H]1[C@H](N)[C@@H](Cl)CC[C@@]1(F)S(N)(=O)=O

| conformer | shape | ΔE (kJ/mol) |
| --- | --- | --- |
| 1 | C1-C2-C3-N4 130°; C3-N4-O5-H25 179°; C1-C2-O6-C7 110°; C2-O6-C7-C8 123°; C7-C8-N9-H28 67°; O6 on C7 equatorial; N9 on C8 equatorial; Cl11 on C10 equatorial; F15 on C14 equatorial; S16 on C14 axial; hydrogen bond N9-H···N4 2.28 Å | 0.0 |
| 2 | C1-C2-C3-N4 -12°; C3-N4-O5-H25 -179°; C1-C2-O6-C7 157°; C2-O6-C7-C8 146°; C7-C8-N9-H28 64°; O6 on C7 equatorial; N9 on C8 equatorial; Cl11 on C10 equatorial; F15 on C14 equatorial; S16 on C14 axial | 2.3 |
| 3 | C1-C2-C3-N4 -126°; C3-N4-O5-H25 179°; C1-C2-O6-C7 167°; C2-O6-C7-C8 98°; C7-C8-N9-H28 176°; O6 on C7 axial; N9 on C8 axial; Cl11 on C10 axial; F15 on C14 axial; S16 on C14 equatorial; hydrogen bond N17-H···O6 2.20 Å | 2.3 |
| 4 | C1-C2-C3-N4 45°; C3-N4-O5-H25 179°; C1-C2-O6-C7 176°; C2-O6-C7-C8 137°; C7-C8-N9-H28 -60°; O6 on C7 equatorial; N9 on C8 equatorial; Cl11 on C10 equatorial; F15 on C14 equatorial; S16 on C14 axial; hydrogen bond N17-H···O6 2.23 Å | 7.3 |